Conformers of O=C(O)COCC1CC1 (calculated, gas phase, atoms numbered as in the SMILES, hydrogens last, ±0.4 kJ/mol)

{"conformer": "1", "shape": "O1-C2-O3-H10 -180°; O1-C2-C4-O5 -179°; C2-C4-O5-C6 -179°; C4-O5-C6-C7 -178°; O5-C6-C7-C8 -151°; hydrogen bond O3-H···O5 1.91 Å", "energy_above_the_lowest_kj_per_mol": 0.0}
{"conformer": "2", "shape": "O1-C2-O3-H10 0°; O1-C2-C4-O5 -3°; C2-C4-O5-C6 76°; C4-O5-C6-C7 178°; O5-C6-C7-C8 152°", "energy_above_the_lowest_kj_per_mol": 0.5}
{"conformer": "3", "shape": "O1-C2-O3-H10 -180°; O1-C2-C4-O5 177°; C2-C4-O5-C6 170°; C4-O5-C6-C7 67°; O5-C6-C7-C8 -92°; hydrogen bond O3-H···O5 1.91 Å", "energy_above_the_lowest_kj_per_mol": 0.5}
{"conformer": "4", "shape": "O1-C2-O3-H10 178°; O1-C2-C4-O5 -163°; C2-C4-O5-C6 93°; C4-O5-C6-C7 -68°; O5-C6-C7-C8 87°; hydrogen bond O3-H···O5 2.01 Å", "energy_above_the_lowest_kj_per_mol": 1.3}
{"conformer": "5", "shape": "O1-C2-O3-H10 -180°; O1-C2-C4-O5 -165°; C2-C4-O5-C6 85°; C4-O5-C6-C7 -175°; O5-C6-C7-C8 -150°; hydrogen bond O3-H···O5 1.99 Å", "energy_above_the_lowest_kj_per_mol": 3.4}